Calculated forces (nN, ±0.014) and positions (pm), distorted molecules. Atoms in the order of the SMILES, hydrogens last

# C=CO[C@@H](/C=C/c1ccc(Cl)cc1)C(F)(F)F

Energy above the relaxed shape: 112 zJ

C1: force (-0.322, 0.476, -5.662); at (-330.7, 74.2, -7.9)
C2: force (7.913, 2.199, 16.764); at (-291.4, 108.2, -138.4)
O3: force (-1.611, -0.748, -1.875); at (-166.6, 171.5, -156.5)
C4: force (-0.830, -0.483, -0.019); at (-90.4, 217.9, -47.8)
C5: force (-0.028, 0.042, 0.039); at (-2.6, 113.5, 15.0)
C6: force (-0.026, -0.050, -0.037); at (8.4, -10.4, -33.0)
C7: force (0.046, 0.036, 0.051); at (91.3, -117.4, 23.4)
C8: force (-0.043, -0.017, -0.025); at (192.2, -93.9, 117.6)
C9: force (-0.001, -0.043, -0.022); at (266.8, -198.4, 169.7)
C10: force (0.004, 0.047, 0.013); at (241.2, -328.3, 127.1)
Cl11: force (-0.001, -0.002, 0.004); at (334.6, -458.8, 191.8)
C12: force (0.051, -0.055, 0.034); at (142.8, -354.5, 33.1)
C13: force (-0.047, -0.003, -0.044); at (69.0, -248.7, -18.3)
C14: force (-0.031, -0.019, -0.155); at (-7.0, 332.8, -103.3)
F15: force (0.011, 0.016, 0.019); at (-84.3, 430.5, -150.4)
F16: force (-0.010, 0.020, 0.038); at (73.9, 293.8, -201.3)
F17: force (-0.012, -0.014, 0.009); at (68.7, 384.5, -5.6)
H18: force (-0.143, -0.101, 0.373); at (-427.9, 27.8, -2.5)
H19: force (0.267, 0.166, -0.489); at (-275.3, 87.3, 83.7)
H20: force (-5.187, -1.561, -9.094); at (-340.0, 92.8, -218.6)
H21: force (-0.010, 0.036, 0.082); at (-156.0, 262.9, 27.4)
H22: force (-0.001, -0.005, -0.026); at (51.4, 145.4, 103.3)
H23: force (0.009, 0.027, 0.018); at (-50.5, -37.1, -120.0)
H24: force (0.001, 0.010, 0.002); at (214.0, 7.0, 149.6)
H25: force (-0.003, 0.000, -0.002); at (344.9, -180.0, 242.0)
H26: force (-0.003, 0.017, -0.003); at (124.7, -456.0, 0.8)
H27: force (0.005, 0.007, 0.005); at (-8.0, -268.6, -91.7)

# CS(=O)(=O)OCCS

Energy above the relaxed shape: 88 zJ

C1: force (-0.008, -0.003, -0.026); at (161.7, -88.7, -185.3)
S2: force (-0.049, -0.087, -0.055); at (105.2, 9.2, -51.4)
O3: force (-0.020, 0.031, -0.002); at (169.5, -34.3, 68.3)
O4: force (0.001, 0.028, 0.011); at (108.7, 147.5, -85.9)
O5: force (0.001, -0.121, -0.278); at (-45.0, -39.8, -50.0)
C6: force (1.789, 0.993, 1.324); at (-143.3, 50.2, 6.5)
C7: force (-13.234, -6.436, -2.621); at (-113.4, 79.1, 157.4)
S8: force (0.822, 1.178, -0.436); at (-129.6, -78.6, 253.9)
H9: force (0.004, 0.018, 0.003); at (142.6, -193.0, -162.3)
H10: force (0.011, -0.007, 0.022); at (110.1, -57.7, -275.6)
H11: force (0.010, -0.001, -0.006); at (268.5, -70.3, -193.4)
H12: force (0.045, 0.059, 0.672); at (-237.6, 0.4, -13.7)
H13: force (-0.051, -0.011, -0.245); at (-138.0, 144.7, -47.5)
H14: force (8.512, 4.953, 1.789); at (-32.0, 126.4, 175.1)
H15: force (2.181, -0.339, -0.259); at (-206.9, 134.5, 190.1)
H16: force (-0.016, -0.257, 0.106); at (-9.3, -123.2, 216.3)